Vibrations, calculated (gas phase, harmonic)

NC(=O)[C@@H]1C[C@H](S)C(=O)O1, C5H7NO3S

Harmonic vibrations (cm^-1): 45, 69, 95, 166, 194, 240, 305, 328, 340, 403, 454, 529, 576, 622, 654, 716, 752, 790, 858, 906, 960, 990, 1018, 1085, 1110, 1122, 1173, 1202, 1231, 1312, 1321, 1347, 1364, 1424, 1502, 1618, 1776, 1858, 2695, 3050, 3071, 3083, 3160, 3604, 3744
Zero-point energy: 328.1 kJ/mol
Entropy at 298.15 K (vibrations below 60 cm^-1 counted as 60): 415.5 J/(mol K)
Rotational constants (GHz): 2.198, 0.717, 0.595

NC(=O)[C@@H]1C[C@H](c2ccccc2)C(=O)O1, C11H11NO3

Harmonic vibrations (cm^-1): 26, 62, 78, 88, 114, 175, 240, 290, 332, 342, 366, 411, 433, 475, 505, 518, 551, 604, 626, 688, 702, 712, 724, 745, 777, 807, 860, 866, 895, 946, 995, 997, 1009, 1010, 1020, 1051, 1055, 1092, 1110, 1116, 1170, 1175, 1193, 1214, 1221, 1242, 1298, 1321, 1346, 1351, 1363, 1374, 1417, 1484, 1513, 1538, 1616, 1633, 1652, 1768, 1850, 3084, 3095, 3107, 3159, 3182, 3189, 3198, 3206, 3212, 3603, 3743
Zero-point energy: 543.9 kJ/mol
Entropy at 298.15 K (vibrations below 60 cm^-1 counted as 60): 466.0 J/(mol K)
Rotational constants (GHz): 0.905, 0.547, 0.418

N[C@@H]1C[C@@H](Br)C(=O)O1, C4H6BrNO2

Harmonic vibrations (cm^-1): 84, 126, 160, 254, 338, 374, 496, 503, 578, 635, 676, 759, 806, 857, 934, 968, 1002, 1040, 1129, 1204, 1214, 1227, 1256, 1307, 1345, 1373, 1464, 1483, 1677, 1849, 3047, 3100, 3152, 3174, 3529, 3622
Zero-point energy: 279.6 kJ/mol
Entropy at 298.15 K (vibrations below 60 cm^-1 counted as 60): 369.3 J/(mol K)
Rotational constants (GHz): 2.311, 0.990, 0.781